Computed reaction enthalpies from bond strengths (gas phase, 298.15 K, bond dissociation enthalpies in kcal/mol, ±0.5 kcal/mol):

O=CCNS(=O)(=O)CCc1ccccc1 + chloromethane (CCl) → CC(=O)CNS(=O)(=O)CCc1ccccc1 + hydrogen chloride (Cl): ΔH -15.9 kcal/mol
  broken: C-H in O=CCNS(=O)(=O)CCc1ccccc1 89.1, C-Cl in chloromethane (CCl) 83.6
  formed: C-C in CC(=O)CNS(=O)(=O)CCc1ccccc1 85.6, H-Cl in hydrogen chloride (Cl) 103.0

O=CCS(=O)(=O)NCBr + water (O) → O=CCS(=O)(=O)O + NCBr: ΔH -0.7 kcal/mol
  broken: S-N in O=CCS(=O)(=O)NCBr 77.5, O-H in water (O) 118.6
  formed: S-O in O=CCS(=O)(=O)O 92.6, N-H in NCBr 104.2

O=CCS(=O)(=O)NCC(=O)O + ammonia (N) → NCNS(=O)(=O)CC=O + formic acid (O=CO): ΔH 12.1 kcal/mol
  broken: C-C in O=CCS(=O)(=O)NCC(=O)O 88.2, N-H in ammonia (N) 107.2
  formed: C-N in NCNS(=O)(=O)CC=O 84.9, C-H in formic acid (O=CO) 98.4

O=CCS(=O)(=O)NCC(F)(F)F + hydrogen chloride (Cl) → O=CCS(=O)(=O)NC(Cl)C(F)(F)F + hydrogen ([H][H]): ΔH 16.9 kcal/mol
  broken: C-H in O=CCS(=O)(=O)NCC(F)(F)F 96.7, Cl-H in hydrogen chloride (Cl) 103.0
  formed: C-Cl in O=CCS(=O)(=O)NC(Cl)C(F)(F)F 78.7, H-H in hydrogen ([H][H]) 104.1

O=CCS(=O)(=O)NCCl + hydrogen fluoride (F) → O=S(=O)(CF)NCCl + formaldehyde (C=O): ΔH 23.3 kcal/mol
  broken: C-C in O=CCS(=O)(=O)NCCl 83.7, F-H in hydrogen fluoride (F) 136.3
  formed: C-F in O=S(=O)(CF)NCCl 108.6, C-H in formaldehyde (C=O) 88.1

O=CCS(=O)(=O)NCc1ccccc1 + methane (C) → CS(=O)(=O)CC=O + aminomethylbenzene (NCc1ccccc1): ΔH 9.5 kcal/mol
  broken: S-N in O=CCS(=O)(=O)NCc1ccccc1 78.6, C-H in methane (C) 104.7
  formed: S-C in CS(=O)(=O)CC=O 73.8, N-H in aminomethylbenzene (NCc1ccccc1) 100.0

O=S(=O)(CBr)NCC1CC1 + hydrogen chloride (Cl) → O=S(=O)(NCC1CC1)C(Cl)Br + hydrogen ([H][H]): ΔH 21.8 kcal/mol
  broken: C-H in O=S(=O)(CBr)NCC1CC1 98.9, Cl-H in hydrogen chloride (Cl) 103.0
  formed: C-Cl in O=S(=O)(NCC1CC1)C(Cl)Br 76.0, H-H in hydrogen ([H][H]) 104.1